Calculated conformers (gas phase, atoms numbered as in the SMILES, hydrogens last, ±0.1 kcal/mol)

CS[C@H]1CC[C@H]2CC[C@@H](C)[C@@]2(NC(C)=O)CN1:

conformer,shape,relative energy (kcal/mol)
1,C1-S2-C3-C4 169°; C9-C11-N12-C13 -56°; C11-N12-C13-C14 -172°; hydrogen bond N12-H···N17 2.20 Å,0.00
2,C1-S2-C3-C4 65°; C9-C11-N12-C13 -56°; C11-N12-C13-C14 -171°; hydrogen bond N12-H···N17 2.19 Å,0.89
3,C1-S2-C3-C4 -69°; C9-C11-N12-C13 -57°; C11-N12-C13-C14 -171°; hydrogen bond N12-H···N17 2.18 Å,1.09
4,C1-S2-C3-C4 -69°; C9-C11-N12-C13 -58°; C11-N12-C13-C14 -170°; hydrogen bond N12-H···N17 2.18 Å,1.13
5,C1-S2-C3-C4 -59°; C9-C11-N12-C13 -61°; C11-N12-C13-C14 180°,3.04

O=C(c1cncnn1)c1cn(COC(F)(F)F)c(CCO)n1:

conformer,shape,relative energy (kcal/mol)
1,O1-C2-C3-C4 0°; O1-C2-C9-C10 -179°; C10-N11-C12-O13 -103°; N11-C12-O13-C14 87°; C12-O13-C14-F15 -62°; hydrogen bond O21-H···N22 2.12 Å,0.00
2,O1-C2-C3-C4 -3°; O1-C2-C9-C10 178°; C10-N11-C12-O13 -93°; N11-C12-O13-C14 -173°; C12-O13-C14-F15 -58°; hydrogen bond O21-H···N22 2.12 Å,0.69
3,O1-C2-C3-C4 -2°; O1-C2-C9-C10 -179°; C10-N11-C12-O13 -95°; N11-C12-O13-C14 -161°; C12-O13-C14-F15 -56°,1.48
4,O1-C2-C3-C4 -31°; O1-C2-C9-C10 -15°; C10-N11-C12-O13 -99°; N11-C12-O13-C14 97°; C12-O13-C14-F15 -177°; hydrogen bond O21-H···N22 2.19 Å,2.09
5,O1-C2-C3-C4 -31°; O1-C2-C9-C10 -15°; C10-N11-C12-O13 94°; N11-C12-O13-C14 166°; C12-O13-C14-F15 57°; hydrogen bond O21-H···N22 2.19 Å,2.13

CC(C)(C)c1cnc(O)c2c(F)c(/C=N\O)nc(OC(F)(F)F)c12:

conformer,shape,relative energy (kcal/mol)
1,C1-C2-C5-C6 -114°; N7-C8-O9-H35 0°; C11-C13-C14-N15 179°; C14-N15-O16-H37 0°; N17-C18-O19-C20 -9°; hydrogen bond O16-H···N17 1.82 Å,0.00
2,C1-C2-C5-C6 -8°; N7-C8-O9-H35 0°; C11-C13-C14-N15 50°; C14-N15-O16-H37 179°; N17-C18-O19-C20 9°,1.21
3,C1-C2-C5-C6 0°; N7-C8-O9-H35 0°; C11-C13-C14-N15 -172°; C14-N15-O16-H37 179°; N17-C18-O19-C20 -5°,2.07

CO[C@H]1CC[C@H](c2cccs2)C1=O:

conformer,shape,relative energy (kcal/mol)
1,C1-O2-C3-C4 171°; C5-C6-C7-C8 -151°,0.00
2,C1-O2-C3-C4 163°; C5-C6-C7-C8 -155°,0.14
3,C1-O2-C3-C4 163°; C5-C6-C7-C8 -136°,0.22
4,C1-O2-C3-C4 73°; C5-C6-C7-C8 144°,1.65
5,C1-O2-C3-C4 -62°; C5-C6-C7-C8 144°,1.86

CO[C@H]1CC[C@@H](c2cccs2)C1=O:

conformer,shape,relative energy (kcal/mol)
1,C1-O2-C3-C4 177°; C5-C6-C7-C8 -129°,0.00
2,C1-O2-C3-C4 178°; C5-C6-C7-C8 53°,0.43
3,C1-O2-C3-C4 172°; C5-C6-C7-C8 99°,0.78
4,C1-O2-C3-C4 162°; C5-C6-C7-C8 104°,1.32
5,C1-O2-C3-C4 165°; C5-C6-C7-C8 -143°,1.76